Computed proton affinities (isolated molecules, 298.15 K, from a machine-learned potential, ±0.02 eV)

CN(C)CCCC(=O)O

ion formed: atom | proton affinity (eV)
- C[NH+](C)CCCC(=O)O: N | 10.314

CSc1ccc(C)s1

- C[SH+]c1ccc(C)s1: S | 8.713